**Heats of reaction, calculated (gas phase, 298.15 K, ±0.03 eV)**

reaction                                                                                type                                                      heat of reaction (eV)
CCCNC(C)=O + O=C=O (carbon dioxide) → CC(=O)NCC(C)C(=O)O                                reverse of the loss of carbon dioxide                     0.156
CC (ethane) + CC(=O)NCCC(=O)O → CC(=O)NCC(C)C(=O)O + C (methane)                        reverse of the exchange of groups with methane            -0.164
CC(=O)NCC(C)(Cl)C(=O)O + Cl (hydrogen chloride) → CC(=O)NCC(C)C(=O)O + ClCl (chlorine)  reverse of the chlorination of a saturated carbon         1.159
CNC(=O)C(C)CNC(C)=O + O (water) → CC(=O)NCC(C)C(=O)O + CN (methylamine)                 reverse of the condensation of the acid with methylamine  0.295
COC(=O)C(C)CNC(C)=O + O (water) → CC(=O)NCC(C)C(=O)O + CO (methanol)                    reverse of the esterification with methanol               0.218
CC(=O)O (acetic acid) + CC(CN)C(=O)O → CC(=O)NCC(C)C(=O)O + O (water)                   reverse of the hydrolysis of the C(=O)-N bond             -0.280
CC (ethane) + CC(CNC=O)C(=O)O → CC(=O)NCC(C)C(=O)O + C (methane)                        reverse of the exchange of groups with methane            -0.392
CC(CNC(=O)CCl)C(=O)O + Cl (hydrogen chloride) → CC(=O)NCC(C)C(=O)O + ClCl (chlorine)    reverse of the chlorination of a saturated carbon         1.158
CC(=O)OC(CCl)C(=O)O + Cl (hydrogen chloride) → CC(=O)OC(C)C(=O)O + ClCl (chlorine)      reverse of the chlorination of a saturated carbon         1.101
CCOC(C)=O (ethyl acetate) + O=C=O (carbon dioxide) → CC(=O)OC(C)C(=O)O                  reverse of the loss of carbon dioxide                     0.297
CC(OC(=O)CCl)C(=O)O + Cl (hydrogen chloride) → CC(=O)OC(C)C(=O)O + ClCl (chlorine)      reverse of the chlorination of a saturated carbon         0.988
CNC(=O)C(C)OC(C)=O + O (water) → CC(=O)OC(C)C(=O)O + CN (methylamine)                   reverse of the condensation of the acid with methylamine  0.360
CC (ethane) + CC(OC=O)C(=O)O → CC(=O)OC(C)C(=O)O + C (methane)                          reverse of the exchange of groups with methane            -0.457
COC(=O)C(C)OC(C)=O + O (water) → CC(=O)OC(C)C(=O)O + CO (methanol)                      reverse of the esterification with methanol               0.227
CC(=O)O (acetic acid) + CC(O)C(=O)O (lactic acid) → CC(=O)OC(C)C(=O)O + O (water)       reverse of the hydrolysis of the C(=O)-O bond             -0.062